**Conformers, computed (isolated molecules, atoms numbered as in the SMILES, hydrogens last, machine-learned potential, ±0.4 kJ/mol)**

CC(C)c1nc(C#N)cs1

conformer	shape	ΔE (kJ/mol)
1	C1-C2-C4-N5 -61°	0.0
2	C1-C2-C4-N5 117°	1.0

18
CC(C)c1nc(C#N)cs1 conformer 1, 0.0 kJ/mol
C 1.080 1.469 1.243
C -0.132 0.540 1.249
C -1.429 1.320 1.042
C 0.015 -0.500 0.177
N 0.102 -0.226 -1.091
C 0.229 -1.382 -1.822
C 0.341 -1.318 -3.247
N 0.433 -1.295 -4.401
C 0.239 -2.549 -1.110
S 0.083 -2.191 0.548
H 2.003 0.916 1.408
H 1.151 1.977 0.283
H 0.980 2.217 2.028
H -0.178 0.021 2.210
H -2.296 0.661 1.068
H -1.408 1.821 0.076
H -1.542 2.070 1.823
H 0.328 -3.553 -1.486

18
CC(C)c1nc(C#N)cs1 conformer 2, 1.0 kJ/mol
C 1.012 1.912 -0.707
C 0.838 0.403 -0.862
C 2.160 -0.330 -0.646
C -0.228 -0.118 0.054
N -1.324 -0.681 -0.359
C -2.106 -1.053 0.710
C -3.366 -1.692 0.485
N -4.391 -2.206 0.331
C -1.604 -0.774 1.948
S -0.089 -0.010 1.785
H 0.072 2.436 -0.867
H 1.376 2.160 0.291
H 1.740 2.279 -1.429
H 0.468 0.186 -1.864
H 2.556 -0.131 0.351
H 2.037 -1.407 -0.754
H 2.897 0.008 -1.373
H -2.049 -0.983 2.905

CC(C)c1nc(C(F)(F)F)cs1

conformer	shape	ΔE (kJ/mol)
1	C1-C2-C4-N5 -61°; N5-C6-C7-F8 61°	0.0
2	C1-C2-C4-N5 -118°; N5-C6-C7-F8 180°	1.2

CC(C)c1nc(C2CC2)cs1

conformer	shape	ΔE (kJ/mol)
1	C1-C2-C4-N5 -63°; N5-C6-C7-C8 32°	0.0
2	C1-C2-C4-N5 -126°; N5-C6-C7-C8 35°	1.5
3	C1-C2-C4-N5 -61°; N5-C6-C7-C8 146°	8.6
4	C1-C2-C4-N5 117°; N5-C6-C7-C8 -145°	10.1
5	C1-C2-C4-N5 62°; N5-C6-C7-C8 109°	13.0

CC(C)c1nc(Cc2ccccc2)cs1

conformer	shape	ΔE (kJ/mol)
1	C1-C2-C4-N5 73°; N5-C6-C7-C8 -179°; C6-C7-C8-C9 94°	0.0
2	C1-C2-C4-N5 65°; N5-C6-C7-C8 -67°; C6-C7-C8-C9 83°	2.4
3	C1-C2-C4-N5 66°; N5-C6-C7-C8 67°; C6-C7-C8-C9 72°	3.1
4	C1-C2-C4-N5 -101°; N5-C6-C7-C8 -72°; C6-C7-C8-C9 76°	3.7
5	C1-C2-C4-N5 120°; N5-C6-C7-C8 -69°; C6-C7-C8-C9 -95°	4.1

CC(C)c1nc(N(C)C)cs1

conformer	shape	ΔE (kJ/mol)
1	C1-C2-C4-N5 67°; N5-C6-N7-C8 -37°	0.0
2	C1-C2-C4-N5 -125°; N5-C6-N7-C8 39°	1.9
3	C1-C2-C4-N5 127°; N5-C6-N7-C8 174°	2.7

CC(C)c1nc([N+](=O)[O-])cs1

conformer	shape	ΔE (kJ/mol)
1	C1-C2-C4-N5 61°; N5-C6-N7-O8 0°	0.0
2	C1-C2-C4-N5 118°; N5-C6-N7-O8 0°	1.6

19
CC(C)c1nc([N+](=O)[O-])cs1 conformer 1, 0.0 kJ/mol
C 1.744 1.561 -0.119
C 1.216 0.356 -0.896
C 0.467 0.794 -2.153
C 0.309 -0.458 -0.021
N -0.791 -0.003 0.506
C -1.381 -0.980 1.237
N -2.635 -0.702 1.926
O -3.112 0.411 1.819
O -3.116 -1.630 2.568
C -0.772 -2.195 1.299
S 0.654 -2.112 0.369
H 2.408 2.150 -0.750
H 2.295 1.249 0.767
H 0.913 2.190 0.198
H 2.056 -0.279 -1.183
H -0.390 1.407 -1.878
H 0.108 -0.064 -2.720
H 1.124 1.380 -2.794
H -1.096 -3.074 1.826

19
CC(C)c1nc([N+](=O)[O-])cs1 conformer 2, 1.6 kJ/mol
C 1.434 1.860 -0.662
C 0.700 0.596 -1.106
C 1.663 -0.408 -1.736
C -0.051 -0.020 0.035
N -1.343 -0.170 0.064
C -1.709 -0.759 1.231
N -3.117 -1.028 1.488
O -3.925 -0.716 0.634
O -3.379 -1.557 2.563
C -0.734 -1.076 2.122
S 0.765 -0.605 1.460
H 1.919 2.329 -1.517
H 0.749 2.579 -0.215
H 2.206 1.621 0.071
H -0.069 0.862 -1.832
H 2.438 -0.699 -1.025
H 2.153 0.038 -2.601
H 1.141 -1.307 -2.059
H -0.842 -1.541 3.086